Proton affinities (computed, gas phase, 298.15 K, machine-learned potential, ±0.02 eV)

CC(C)(C=O)CCc1ccccc1

| ion formed | atom | proton affinity (eV) |
| --- | --- | --- |
| CC(C)(C=[OH+])CCc1ccccc1 | O | 8.865 |

CCc1cc(C(N)=O)nc(CC)n1

| ion formed | atom | proton affinity (eV) |
| --- | --- | --- |
| CCc1cc(C(N)=O)[nH+]c(CC)n1 | N | 9.624 |
| CCc1cc(C(N)=O)nc(CC)[nH+]1 | N | 9.601 |
| CCc1cc(C(N)=[OH+])nc(CC)n1 | O | 9.214 |

c1cc(CCCC23CCCCCC2COC3)ncn1

| ion formed | atom | proton affinity (eV) |
| --- | --- | --- |
| c1cc(CCCC23CCCCCC2COC3)[nH+]cn1 | N | 9.992 |
| c1cc(CCCC23CCCCCC2COC3)nc[nH+]1 | N | 9.741 |

C=CC1NC(=O)C1c1ccccc1

| ion formed | atom | proton affinity (eV) |
| --- | --- | --- |
| C=CC1NC(=[OH+])C1c1ccccc1 | O | 9.145 |

OB(O)CC(O)Oc1ccccc1

| ion formed | atom | proton affinity (eV) |
| --- | --- | --- |
| OB(O)CC(O)[OH+]c1ccccc1 | O | 8.893 |
| OB(O)CC([OH2+])Oc1ccccc1 | O | 8.763 |

CSc1ccc(-c2ccccc2)s1

| ion formed | atom | proton affinity (eV) |
| --- | --- | --- |
| C[SH+]c1ccc(-c2ccccc2)s1 | S | 8.740 |

C=CC(=O)OCOC(F)(F)F

| ion formed | atom | proton affinity (eV) |
| --- | --- | --- |
| C=CC(=[OH+])OCOC(F)(F)F | O | 8.248 |

CC(=O)Nc1cccc(S(C)(=O)=O)n1

| ion formed | atom | proton affinity (eV) |
| --- | --- | --- |
| CC(=O)Nc1cccc(S(C)(=O)=O)[nH+]1 | N | 9.594 |
| CC(=[OH+])Nc1cccc(S(C)(=O)=O)n1 | O | 9.374 |
| CC(=O)Nc1cccc(S(C)(=O)=[OH+])n1 | O | 8.809 |

CS(=O)(=O)c1ccc(Cc2ccccc2)[nH]1

| ion formed | atom | proton affinity (eV) |
| --- | --- | --- |
| CS(=O)(=[OH+])c1ccc(Cc2ccccc2)[nH]1 | O | 8.793 |

NC(=O)C1CCCC(C(N)=O)O1

| ion formed | atom | proton affinity (eV) |
| --- | --- | --- |
| NC(=O)C1CCCC(C(N)=[OH+])O1 | O | 9.714 |
| NC(=O)C1CCCC(C(N)=O)[OH+]1 | O | 8.905 |